Bond dissociation enthalpy by substituent (calculated, gas phase, 298.15 K, ±0.5 kcal/mol)

substituent: molecule; product; bond dissociation enthalpy (kcal/mol)
dimethylamino: CN(C)c1ccc2nc(N(C)C)[nH]c2c1; CN(C)c1c[c]c2nc(N(C)C)[nH]c2c1 + [H]; 113.9
tert-butyl: CN(C)c1nc2ccc(C(C)(C)C)cc2[nH]1; CN(C)c1nc2[c]cc(C(C)(C)C)cc2[nH]1 + [H]; 114.0
isopropyl: CC(C)c1ccc2nc(N(C)C)[nH]c2c1; CC(C)c1c[c]c2nc(N(C)C)[nH]c2c1 + [H]; 114.1
cyclopropyl: CN(C)c1nc2ccc(C3CC3)cc2[nH]1; CN(C)c1nc2[c]cc(C3CC3)cc2[nH]1 + [H]; 114.1
methyl: Cc1ccc2nc(N(C)C)[nH]c2c1; Cc1c[c]c2nc(N(C)C)[nH]c2c1 + [H]; 114.2
ethyl: CCc1ccc2nc(N(C)C)[nH]c2c1; CCc1c[c]c2nc(N(C)C)[nH]c2c1 + [H]; 114.2
amino: CN(C)c1nc2ccc(N)cc2[nH]1; CN(C)c1nc2[c]cc(N)cc2[nH]1 + [H]; 114.2
methoxy: COc1ccc2nc(N(C)C)[nH]c2c1; COc1c[c]c2nc(N(C)C)[nH]c2c1 + [H]; 114.2
aminomethyl: CN(C)c1nc2ccc(CN)cc2[nH]1; CN(C)c1nc2[c]cc(CN)cc2[nH]1 + [H]; 114.2
methylthio: CSc1ccc2nc(N(C)C)[nH]c2c1; CSc1c[c]c2nc(N(C)C)[nH]c2c1 + [H]; 114.3
phenyl: CN(C)c1nc2ccc(-c3ccccc3)cc2[nH]1; CN(C)c1nc2[c]cc(-c3ccccc3)cc2[nH]1 + [H]; 114.3
H: CN(C)c1nc2ccccc2[nH]1; CN(C)c1nc2[c]cccc2[nH]1 + [H]; 114.3
vinyl: C=Cc1ccc2nc(N(C)C)[nH]c2c1; C=Cc1c[c]c2nc(N(C)C)[nH]c2c1 + [H]; 114.3
mercapto: CN(C)c1nc2ccc(S)cc2[nH]1; CN(C)c1nc2[c]cc(S)cc2[nH]1 + [H]; 114.4
hydroxymethyl: CN(C)c1nc2ccc(CO)cc2[nH]1; CN(C)c1nc2[c]cc(CO)cc2[nH]1 + [H]; 114.4
hydroxy: CN(C)c1nc2ccc(O)cc2[nH]1; CN(C)c1nc2[c]cc(O)cc2[nH]1 + [H]; 114.4
acetamido: CC(=O)Nc1ccc2nc(N(C)C)[nH]c2c1; CC(=O)Nc1c[c]c2nc(N(C)C)[nH]c2c1 + [H]; 114.4
bromo: CN(C)c1nc2ccc(Br)cc2[nH]1; CN(C)c1nc2[c]cc(Br)cc2[nH]1 + [H]; 114.5
chloro: CN(C)c1nc2ccc(Cl)cc2[nH]1; CN(C)c1nc2[c]cc(Cl)cc2[nH]1 + [H]; 114.6
ethynyl: C#Cc1ccc2nc(N(C)C)[nH]c2c1; C#Cc1c[c]c2nc(N(C)C)[nH]c2c1 + [H]; 114.6
carbamoyl: CN(C)c1nc2ccc(C(N)=O)cc2[nH]1; CN(C)c1nc2[c]cc(C(N)=O)cc2[nH]1 + [H]; 114.6
acetyl: CC(=O)c1ccc2nc(N(C)C)[nH]c2c1; CC(=O)c1c[c]c2nc(N(C)C)[nH]c2c1 + [H]; 114.6
methoxycarbonyl: COC(=O)c1ccc2nc(N(C)C)[nH]c2c1; COC(=O)c1c[c]c2nc(N(C)C)[nH]c2c1 + [H]; 114.7
acetoxy: CC(=O)Oc1ccc2nc(N(C)C)[nH]c2c1; CC(=O)Oc1c[c]c2nc(N(C)C)[nH]c2c1 + [H]; 114.7
fluoro: CN(C)c1nc2ccc(F)cc2[nH]1; CN(C)c1nc2[c]cc(F)cc2[nH]1 + [H]; 114.7
carboxy: CN(C)c1nc2ccc(C(=O)O)cc2[nH]1; CN(C)c1nc2[c]cc(C(=O)O)cc2[nH]1 + [H]; 114.8
formyl: CN(C)c1nc2ccc(C=O)cc2[nH]1; CN(C)c1nc2[c]cc(C=O)cc2[nH]1 + [H]; 114.8
methylsulfonyl: CN(C)c1nc2ccc(S(C)(=O)=O)cc2[nH]1; CN(C)c1nc2[c]cc(S(C)(=O)=O)cc2[nH]1 + [H]; 114.9
trifluoromethyl: CN(C)c1nc2ccc(C(F)(F)F)cc2[nH]1; CN(C)c1nc2[c]cc(C(F)(F)F)cc2[nH]1 + [H]; 115.0
cyano: CN(C)c1nc2ccc(C#N)cc2[nH]1; CN(C)c1nc2[c]cc(C#N)cc2[nH]1 + [H]; 115.0
nitro: CN(C)c1nc2ccc([N+](=O)[O-])cc2[nH]1; CN(C)c1nc2[c]cc([N+](=O)[O-])cc2[nH]1 + [H]; 115.2

isopropyl: CC(C)CC(N)CN; CC(C)CC([NH])CN + [H]; 99.6
hydroxymethyl: NCC(N)CCO; [NH]C(CN)CCO + [H]; 99.7
methyl: CCC(N)CN; CCC([NH])CN + [H]; 99.7
phenyl: NCC(N)Cc1ccccc1; [NH]C(CN)Cc1ccccc1 + [H]; 100.4
methoxy: COCC(N)CN; COCC([NH])CN + [H]; 100.5
H: CC(N)CN; CC([NH])CN + [H]; 100.6
cyclopropyl: NCC(N)CC1CC1; [NH]C(CN)CC1CC1 + [H]; 100.6
benzyl: NCC(N)CCc1ccccc1; [NH]C(CN)CCc1ccccc1 + [H]; 100.6
vinyl: C=CCC(N)CN; C=CCC([NH])CN + [H]; 100.6
tert-butyl: CC(C)(C)CC(N)CN; CC(C)(C)CC([NH])CN + [H]; 100.6
mercapto: NCC(N)CS; [NH]C(CN)CS + [H]; 100.7
ethynyl: C#CCC(N)CN; C#CCC([NH])CN + [H]; 100.7
aminomethyl: NCCC(N)CN; [NH]C(CN)CCN + [H]; 100.8
ethyl: CCCC(N)CN; CCCC([NH])CN + [H]; 100.8
methoxycarbonyl: COC(=O)CC(N)CN; COC(=O)CC([NH])CN + [H]; 100.8
amino: NCC(N)CN; [NH]C(CN)CN + [H]; 100.8
fluoro: NCC(N)CF; [NH]C(CN)CF + [H]; 100.8
carbamoyl: NCC(N)CC(N)=O; [NH]C(CN)CC(N)=O + [H]; 100.9
acetyl: CC(=O)CC(N)CN; CC(=O)CC([NH])CN + [H]; 100.9
chloro: NCC(N)CCl; [NH]C(CN)CCl + [H]; 101.0
acetoxy: CC(=O)OCC(N)CN; CC(=O)OCC([NH])CN + [H]; 101.1
acetamido: CC(=O)NCC(N)CN; CC(=O)NCC([NH])CN + [H]; 101.2
dimethylamino: CN(C)CC(N)CN; CN(C)CC([NH])CN + [H]; 101.2
trifluoromethyl: NCC(N)CC(F)(F)F; [NH]C(CN)CC(F)(F)F + [H]; 101.2
hydroxy: NCC(N)CO; [NH]C(CN)CO + [H]; 101.3
methylthio: CSCC(N)CN; CSCC([NH])CN + [H]; 101.4
cyano: N#CCC(N)CN; N#CCC([NH])CN + [H]; 101.4
bromo: NCC(N)CBr; [NH]C(CN)CBr + [H]; 101.5
nitro: NCC(N)C[N+](=O)[O-]; [NH]C(CN)C[N+](=O)[O-] + [H]; 101.6
formyl: NCC(N)CC=O; [NH]C(CN)CC=O + [H]; 101.7
methylsulfonyl: CS(=O)(=O)CC(N)CN; CS(=O)(=O)CC([NH])CN + [H]; 101.8
carboxy: NCC(N)CC(=O)O; [NH]C(CN)CC(=O)O + [H]; 102.2